Conformers of CP(C)[C@@](C)(c1ncc2c[nH]nc2n1)c1nc(O)no1 (calculated, isolated molecules, atoms numbered as in the SMILES, hydrogens last, from a machine-learned potential, ±0.004 eV)

{"conformer": "1", "shape": "C1-P2-C4-C5 -169°; P2-C4-C6-N7 87°; P2-C4-C15-N16 -6°; N16-C17-O18-H33 179°", "energy_above_the_lowest_ev": 0.000}
{"conformer": "2", "shape": "C1-P2-C4-C5 150°; P2-C4-C6-N7 38°; P2-C4-C15-N16 82°; N16-C17-O18-H33 1°", "energy_above_the_lowest_ev": 0.013}
{"conformer": "3", "shape": "C1-P2-C4-C5 -58°; P2-C4-C6-N7 93°; P2-C4-C15-N16 156°; N16-C17-O18-H33 -179°", "energy_above_the_lowest_ev": 0.014}
{"conformer": "4", "shape": "C1-P2-C4-C5 -78°; P2-C4-C6-N7 -94°; P2-C4-C15-N16 3°; N16-C17-O18-H33 1°", "energy_above_the_lowest_ev": 0.049}
{"conformer": "5", "shape": "C1-P2-C4-C5 37°; P2-C4-C6-N7 69°; P2-C4-C15-N16 22°; N16-C17-O18-H33 -3°", "energy_above_the_lowest_ev": 0.079}